**Electron affinities of radicals, calculated (gas phase, 298.15 K, from a machine-learned potential, ±2 kJ/mol)**

radical: anion, electron affinity (kJ/mol)
- CCC(C[CH]C#N)CSC: CCC(C[CH-]C#N)CSC, 160
- COc1c(F)cccc1[S]: COc1c(F)cccc1[S-], 254